**Bond lengths and angles, computed (isolated molecules, atoms numbered as in the SMILES, hydrogens last)**

N#Cc1ccc(/C(CCN)=N/O)cc1

{"bond": "N1#C2", "length_angstrom": 1.158}
{"bond": "C2-C3", "length_angstrom": 1.434}
{"bond": "C3:C4", "length_angstrom": 1.394}
{"bond": "C4:C5", "length_angstrom": 1.389}
{"bond": "C5:C6", "length_angstrom": 1.397}
{"bond": "C6-C7", "length_angstrom": 1.481}
{"bond": "C7-C8", "length_angstrom": 1.505}
{"bond": "C8-C9", "length_angstrom": 1.528}
{"bond": "C9-N10", "length_angstrom": 1.464}
{"bond": "C7=N11", "length_angstrom": 1.285}
{"bond": "N11-O12", "length_angstrom": 1.400}
{"bond": "C6:C13", "length_angstrom": 1.401}
{"bond": "C13:C14", "length_angstrom": 1.383}
{"bond": "C14:C3", "length_angstrom": 1.398}

{"angle": "N1-C2-C3", "value_degrees": 179.8}
{"angle": "C2-C3-C4", "value_degrees": 120.0}
{"angle": "C2-C3-C14", "value_degrees": 119.9}
{"angle": "C4-C3-C14", "value_degrees": 120.1}
{"angle": "C3-C4-C5", "value_degrees": 119.9}
{"angle": "C4-C5-C6", "value_degrees": 120.5}
{"angle": "C5-C6-C7", "value_degrees": 120.7}
{"angle": "C5-C6-C13", "value_degrees": 119.1}
{"angle": "C7-C6-C13", "value_degrees": 120.1}
{"angle": "C6-C7-C8", "value_degrees": 121.7}
{"angle": "C6-C7-N11", "value_degrees": 115.0}
{"angle": "C8-C7-N11", "value_degrees": 123.3}
{"angle": "C7-C8-C9", "value_degrees": 113.3}
{"angle": "C8-C9-N10", "value_degrees": 110.7}

N#Cc1ccc(/C(Cc2cccs2)=N\O)cc1

{"bond": "N1#C2", "length_angstrom": 1.158}
{"bond": "C2-C3", "length_angstrom": 1.435}
{"bond": "C3:C4", "length_angstrom": 1.396}
{"bond": "C4:C5", "length_angstrom": 1.385}
{"bond": "C5:C6", "length_angstrom": 1.396}
{"bond": "C6-C7", "length_angstrom": 1.482}
{"bond": "C7-C8", "length_angstrom": 1.506}
{"bond": "C8-C9", "length_angstrom": 1.499}
{"bond": "C9:C10", "length_angstrom": 1.366}
{"bond": "C10:C11", "length_angstrom": 1.423}
{"bond": "C11:C12", "length_angstrom": 1.364}
{"bond": "C12:S13", "length_angstrom": 1.713}
{"bond": "C7=N14", "length_angstrom": 1.281}
{"bond": "N14-O15", "length_angstrom": 1.400}
{"bond": "C6:C16", "length_angstrom": 1.395}
{"bond": "C16:C17", "length_angstrom": 1.387}
{"bond": "C17:C3", "length_angstrom": 1.395}
{"bond": "S13:C9", "length_angstrom": 1.721}

{"angle": "N1-C2-C3", "value_degrees": 179.9}
{"angle": "C2-C3-C4", "value_degrees": 119.9}
{"angle": "C2-C3-C17", "value_degrees": 119.8}
{"angle": "C4-C3-C17", "value_degrees": 120.3}
{"angle": "C3-C4-C5", "value_degrees": 119.8}
{"angle": "C4-C5-C6", "value_degrees": 120.4}
{"angle": "C5-C6-C7", "value_degrees": 120.9}
{"angle": "C5-C6-C16", "value_degrees": 119.4}
{"angle": "C7-C6-C16", "value_degrees": 119.7}
{"angle": "C6-C7-C8", "value_degrees": 118.5}
{"angle": "C6-C7-N14", "value_degrees": 125.8}
{"angle": "C8-C7-N14", "value_degrees": 115.6}
{"angle": "C7-C8-C9", "value_degrees": 111.6}
{"angle": "C8-C9-C10", "value_degrees": 128.2}

N#Cc1ccc(/C(Cc2ccncc2)=N/O)cc1

{"bond": "N1#C2", "length_angstrom": 1.158}
{"bond": "C2-C3", "length_angstrom": 1.434}
{"bond": "C3:C4", "length_angstrom": 1.398}
{"bond": "C4:C5", "length_angstrom": 1.383}
{"bond": "C5:C6", "length_angstrom": 1.400}
{"bond": "C6-C7", "length_angstrom": 1.479}
{"bond": "C7-C8", "length_angstrom": 1.504}
{"bond": "C8-C9", "length_angstrom": 1.511}
{"bond": "C9:C10", "length_angstrom": 1.391}
{"bond": "C10:C11", "length_angstrom": 1.389}
{"bond": "C11:N12", "length_angstrom": 1.336}
{"bond": "N12:C13", "length_angstrom": 1.334}
{"bond": "C13:C14", "length_angstrom": 1.390}
{"bond": "C7=N15", "length_angstrom": 1.283}
{"bond": "N15-O16", "length_angstrom": 1.397}
{"bond": "C6:C17", "length_angstrom": 1.396}
{"bond": "C17:C18", "length_angstrom": 1.388}
{"bond": "C18:C3", "length_angstrom": 1.393}
{"bond": "C14:C9", "length_angstrom": 1.391}

{"angle": "N1-C2-C3", "value_degrees": 180.0}
{"angle": "C2-C3-C4", "value_degrees": 120.0}
{"angle": "C2-C3-C18", "value_degrees": 120.0}
{"angle": "C4-C3-C18", "value_degrees": 120.0}
{"angle": "C3-C4-C5", "value_degrees": 119.9}
{"angle": "C4-C5-C6", "value_degrees": 120.6}
{"angle": "C5-C6-C7", "value_degrees": 120.7}
{"angle": "C5-C6-C17", "value_degrees": 119.1}
{"angle": "C7-C6-C17", "value_degrees": 120.3}
{"angle": "C6-C7-C8", "value_degrees": 120.2}
{"angle": "C6-C7-N15", "value_degrees": 115.8}
{"angle": "C8-C7-N15", "value_degrees": 123.9}
{"angle": "C7-C8-C9", "value_degrees": 113.0}
{"angle": "C8-C9-C10", "value_degrees": 121.8}

N#Cc1ccc(/C(Cc2ccncc2)=N\O)cc1

{"bond": "N1#C2", "length_angstrom": 1.158}
{"bond": "C2-C3", "length_angstrom": 1.435}
{"bond": "C3:C4", "length_angstrom": 1.395}
{"bond": "C4:C5", "length_angstrom": 1.387}
{"bond": "C5:C6", "length_angstrom": 1.395}
{"bond": "C6-C7", "length_angstrom": 1.483}
{"bond": "C7-C8", "length_angstrom": 1.506}
{"bond": "C8-C9", "length_angstrom": 1.508}
{"bond": "C9:C10", "length_angstrom": 1.389}
{"bond": "C10:C11", "length_angstrom": 1.391}
{"bond": "C11:N12", "length_angstrom": 1.334}
{"bond": "N12:C13", "length_angstrom": 1.337}
{"bond": "C13:C14", "length_angstrom": 1.388}
{"bond": "C7=N15", "length_angstrom": 1.280}
{"bond": "N15-O16", "length_angstrom": 1.400}
{"bond": "C6:C17", "length_angstrom": 1.396}
{"bond": "C17:C18", "length_angstrom": 1.386}
{"bond": "C18:C3", "length_angstrom": 1.396}
{"bond": "C14:C9", "length_angstrom": 1.392}

{"angle": "N1-C2-C3", "value_degrees": 179.9}
{"angle": "C2-C3-C4", "value_degrees": 119.8}
{"angle": "C2-C3-C18", "value_degrees": 119.9}
{"angle": "C4-C3-C18", "value_degrees": 120.3}
{"angle": "C3-C4-C5", "value_degrees": 119.5}
{"angle": "C4-C5-C6", "value_degrees": 120.6}
{"angle": "C5-C6-C7", "value_degrees": 119.6}
{"angle": "C5-C6-C17", "value_degrees": 119.5}
{"angle": "C7-C6-C17", "value_degrees": 120.9}
{"angle": "C6-C7-C8", "value_degrees": 118.3}
{"angle": "C6-C7-N15", "value_degrees": 125.8}
{"angle": "C8-C7-N15", "value_degrees": 115.9}
{"angle": "C7-C8-C9", "value_degrees": 110.2}
{"angle": "C8-C9-C10", "value_degrees": 122.1}

N#Cc1ccc(C/C(=N/O)[C@H]2CO2)cc1

{"bond": "N1#C2", "length_angstrom": 1.158}
{"bond": "C2-C3", "length_angstrom": 1.434}
{"bond": "C3:C4", "length_angstrom": 1.395}
{"bond": "C4:C5", "length_angstrom": 1.388}
{"bond": "C5:C6", "length_angstrom": 1.393}
{"bond": "C6-C7", "length_angstrom": 1.511}
{"bond": "C7-C8", "length_angstrom": 1.501}
{"bond": "C8=N9", "length_angstrom": 1.279}
{"bond": "N9-O10", "length_angstrom": 1.406}
{"bond": "C8-C11", "length_angstrom": 1.485}
{"bond": "C11-C12", "length_angstrom": 1.468}
{"bond": "C12-O13", "length_angstrom": 1.427}
{"bond": "C6:C14", "length_angstrom": 1.396}
{"bond": "C14:C15", "length_angstrom": 1.386}
{"bond": "C15:C3", "length_angstrom": 1.397}
{"bond": "O13-C11", "length_angstrom": 1.429}

{"angle": "N1-C2-C3", "value_degrees": 179.8}
{"angle": "C2-C3-C4", "value_degrees": 120.0}
{"angle": "C2-C3-C15", "value_degrees": 119.9}
{"angle": "C4-C3-C15", "value_degrees": 120.1}
{"angle": "C3-C4-C5", "value_degrees": 119.7}
{"angle": "C4-C5-C6", "value_degrees": 120.7}
{"angle": "C5-C6-C7", "value_degrees": 121.2}
{"angle": "C5-C6-C14", "value_degrees": 119.2}
{"angle": "C7-C6-C14", "value_degrees": 119.6}
{"angle": "C6-C7-C8", "value_degrees": 111.9}
{"angle": "C7-C8-N9", "value_degrees": 116.8}
{"angle": "C7-C8-C11", "value_degrees": 120.1}
{"angle": "N9-C8-C11", "value_degrees": 123.1}
{"angle": "C8-N9-O10", "value_degrees": 111.1}

N#Cc1ccc(C/C(=N\O)[C@H]2CO2)cc1

{"bond": "N1#C2", "length_angstrom": 1.158}
{"bond": "C2-C3", "length_angstrom": 1.434}
{"bond": "C3:C4", "length_angstrom": 1.395}
{"bond": "C4:C5", "length_angstrom": 1.387}
{"bond": "C5:C6", "length_angstrom": 1.395}
{"bond": "C6-C7", "length_angstrom": 1.512}
{"bond": "C7-C8", "length_angstrom": 1.500}
{"bond": "C8=N9", "length_angstrom": 1.280}
{"bond": "N9-O10", "length_angstrom": 1.401}
{"bond": "C8-C11", "length_angstrom": 1.482}
{"bond": "C11-C12", "length_angstrom": 1.465}
{"bond": "C12-O13", "length_angstrom": 1.428}
{"bond": "C6:C14", "length_angstrom": 1.396}
{"bond": "C14:C15", "length_angstrom": 1.387}
{"bond": "C15:C3", "length_angstrom": 1.396}
{"bond": "O13-C11", "length_angstrom": 1.431}

{"angle": "N1-C2-C3", "value_degrees": 179.9}
{"angle": "C2-C3-C4", "value_degrees": 120.0}
{"angle": "C2-C3-C15", "value_degrees": 120.0}
{"angle": "C4-C3-C15", "value_degrees": 120.0}
{"angle": "C3-C4-C5", "value_degrees": 119.6}
{"angle": "C4-C5-C6", "value_degrees": 121.0}
{"angle": "C5-C6-C7", "value_degrees": 119.7}
{"angle": "C5-C6-C14", "value_degrees": 119.0}
{"angle": "C7-C6-C14", "value_degrees": 121.3}
{"angle": "C6-C7-C8", "value_degrees": 113.4}
{"angle": "C7-C8-N9", "value_degrees": 125.7}
{"angle": "C7-C8-C11", "value_degrees": 120.1}
{"angle": "N9-C8-C11", "value_degrees": 114.2}
{"angle": "C8-N9-O10", "value_degrees": 111.8}